**Computed bonds broken and formed (isolated molecules, 298.15 K, bond dissociation enthalpies in kcal/mol, machine-learned potential, ±0.4 kcal/mol)**

C=CCSCN + hydrogen ([H][H]) -> C=CCS + methylamine (CN): ΔH -6.8 kcal/mol
  broken: S-C in C=CCSCN 69.5, H-H in hydrogen ([H][H]) 104.1
  formed: S-H in C=CCS 87.7, C-H in methylamine (CN) 92.7

Fc1nc(Br)no1 + ammonia (N) -> NBr + Fc1ncno1: ΔH 19.7 kcal/mol
  broken: Br-C in Fc1nc(Br)no1 83.8, N-H in ammonia (N) 107.2
  formed: Br-N in NBr 52.1, C-H in Fc1ncno1 119.2

CCC(C)CS + water (O) -> methanol (CO) + CC(C)CS: ΔH 14.4 kcal/mol
  broken: C-C in CCC(C)CS 89.5, O-H in water (O) 118.6
  formed: C-O in methanol (CO) 91.8, C-H in CC(C)CS 101.9

CC(=O)NCCC#N + ammonia (N) -> acetamide (CC(N)=O) + N#CCCN: ΔH 6.1 kcal/mol
  broken: C-N in CC(=O)NCCC#N 97.4, N-H in ammonia (N) 107.2
  formed: C-N in acetamide (CC(N)=O) 98.0, N-H in N#CCCN 100.5